## Bond dissociation enthalpies (calculated, isolated molecules, 298.15 K, machine-learned potential, ±2 kJ/mol)

### C=CS(C)=O

{"bond": "C-S", "radicals_formed": "[CH]=C (vinyl radical) + C[S]=O", "bond_dissociation_enthalpy_kj_per_mol": 268.0}
{"bond": "C-S", "radicals_formed": "C=C[S]=O + [CH3] (methyl radical)", "bond_dissociation_enthalpy_kj_per_mol": 213.9}
{"bond": "C-H", "radicals_formed": "[CH]=CS(C)=O + [H] (hydrogen atom)", "bond_dissociation_enthalpy_kj_per_mol": 462.9}
{"bond": "C-H", "radicals_formed": "C=[C]S(C)=O + [H] (hydrogen atom)", "bond_dissociation_enthalpy_kj_per_mol": 455.0}
{"bond": "C-H", "radicals_formed": "[CH2]S(=O)C=C + [H] (hydrogen atom)", "bond_dissociation_enthalpy_kj_per_mol": 427.4}

### CC(=O)NCC(CCC=O)[N+](=O)[O-]

{"bond": "C-C", "radicals_formed": "[CH3] (methyl radical) + O=[C]NCC(CCC=O)[N+](=O)[O-]", "bond_dissociation_enthalpy_kj_per_mol": 376.0}
{"bond": "C-N", "radicals_formed": "C[C]=O (acetyl radical) + [NH]CC(CCC=O)[N+](=O)[O-]", "bond_dissociation_enthalpy_kj_per_mol": 412.9}
{"bond": "C-N", "radicals_formed": "CC([NH])=O + [CH2]C(CCC=O)[N+](=O)[O-]", "bond_dissociation_enthalpy_kj_per_mol": 410.8}
{"bond": "C-C", "radicals_formed": "[CH2]NC(C)=O + O=CCC[CH][N+](=O)[O-]", "bond_dissociation_enthalpy_kj_per_mol": 345.5}
{"bond": "C-C", "radicals_formed": "CC(=O)NC[CH][N+](=O)[O-] + [CH2]CC=O", "bond_dissociation_enthalpy_kj_per_mol": 378.1}
{"bond": "C-C", "radicals_formed": "[CH2]C(CNC(C)=O)[N+](=O)[O-] + [CH2]C=O", "bond_dissociation_enthalpy_kj_per_mol": 354.9}
{"bond": "C-C", "radicals_formed": "[CH2]CC(CNC(C)=O)[N+](=O)[O-] + [CH]=O (formyl radical)", "bond_dissociation_enthalpy_kj_per_mol": 354.5}
{"bond": "C-H", "radicals_formed": "[CH2]C(=O)NCC(CCC=O)[N+](=O)[O-] + [H] (hydrogen atom)", "bond_dissociation_enthalpy_kj_per_mol": 412.3}
{"bond": "N-H", "radicals_formed": "CC(=O)[N]CC(CCC=O)[N+](=O)[O-] + [H] (hydrogen atom)", "bond_dissociation_enthalpy_kj_per_mol": 462.8}
{"bond": "C-H", "radicals_formed": "CC(=O)N[CH]C(CCC=O)[N+](=O)[O-] + [H] (hydrogen atom)", "bond_dissociation_enthalpy_kj_per_mol": 393.3}
{"bond": "C-H", "radicals_formed": "CC(=O)NC[C](CCC=O)[N+](=O)[O-] + [H] (hydrogen atom)", "bond_dissociation_enthalpy_kj_per_mol": 393.4}
{"bond": "C-H", "radicals_formed": "CC(=O)NCC([CH]CC=O)[N+](=O)[O-] + [H] (hydrogen atom)", "bond_dissociation_enthalpy_kj_per_mol": 418.0}
{"bond": "C-H", "radicals_formed": "CC(=O)NCC(C[CH]C=O)[N+](=O)[O-] + [H] (hydrogen atom)", "bond_dissociation_enthalpy_kj_per_mol": 382.3}
{"bond": "C-H", "radicals_formed": "CC(=O)NCC(CC[C]=O)[N+](=O)[O-] + [H] (hydrogen atom)", "bond_dissociation_enthalpy_kj_per_mol": 377.0}
{"bond": "C-N", "radicals_formed": "CC(=O)NC[CH]CCC=O + O=[N+][O-]", "bond_dissociation_enthalpy_kj_per_mol": 269.0}

### COC(=O)c1cccc(NCCl)c1

{"bond": "C-O", "radicals_formed": "[CH3] (methyl radical) + [O]C(=O)c1cccc(NCCl)c1", "bond_dissociation_enthalpy_kj_per_mol": 366.9}
{"bond": "C-O", "radicals_formed": "C[O] (methoxy radical) + O=[C]c1cccc(NCCl)c1", "bond_dissociation_enthalpy_kj_per_mol": 421.5}
{"bond": "C-C", "radicals_formed": "CO[C]=O + ClCNc1c[c]ccc1", "bond_dissociation_enthalpy_kj_per_mol": 451.5}
{"bond": "C-N", "radicals_formed": "COC(=O)c1c[c]ccc1 + [NH]CCl", "bond_dissociation_enthalpy_kj_per_mol": 431.5}
{"bond": "C-N", "radicals_formed": "COC(=O)c1cccc([NH])c1 + [CH2]Cl", "bond_dissociation_enthalpy_kj_per_mol": 315.9}
{"bond": "C-Cl", "radicals_formed": "[CH2]Nc1cccc(C(=O)OC)c1 + [Cl] (chlorine atom)", "bond_dissociation_enthalpy_kj_per_mol": 327.9}
{"bond": "C-H", "radicals_formed": "[CH2]OC(=O)c1cccc(NCCl)c1 + [H] (hydrogen atom)", "bond_dissociation_enthalpy_kj_per_mol": 414.8}
{"bond": "C-H", "radicals_formed": "COC(=O)c1[c]ccc(NCCl)c1 + [H] (hydrogen atom)", "bond_dissociation_enthalpy_kj_per_mol": 479.9}
{"bond": "C-H", "radicals_formed": "COC(=O)c1c[c]cc(NCCl)c1 + [H] (hydrogen atom)", "bond_dissociation_enthalpy_kj_per_mol": 472.5}
{"bond": "C-H", "radicals_formed": "COC(=O)c1cc[c]c(NCCl)c1 + [H] (hydrogen atom)", "bond_dissociation_enthalpy_kj_per_mol": 472.4}
{"bond": "N-H", "radicals_formed": "COC(=O)c1cccc([N]CCl)c1 + [H] (hydrogen atom)", "bond_dissociation_enthalpy_kj_per_mol": 388.8}
{"bond": "C-H", "radicals_formed": "COC(=O)c1cccc(N[CH]Cl)c1 + [H] (hydrogen atom)", "bond_dissociation_enthalpy_kj_per_mol": 397.1}
{"bond": "C-H", "radicals_formed": "COC(=O)c1[c]c(NCCl)ccc1 + [H] (hydrogen atom)", "bond_dissociation_enthalpy_kj_per_mol": 476.6}